## Calculated geometry and vibrations (gas phase, Å, at the energy minimum)

### NC=C=CCc1ccc(N)cc1, C10H12N2

Frequencies (harmonic, cm-1): 18, 22, 88, 107, 178, 191, 262, 285, 289, 330, 364, 400, 415, 484, 513, 546, 592, 648, 652, 726, 732, 768, 817, 829, 832, 860, 872, 918, 949, 970, 990, 1034, 1064, 1095, 1142, 1179, 1195, 1197, 1225, 1233, 1300, 1307, 1342, 1356, 1358, 1471, 1485, 1493, 1558, 1635, 1655, 1657, 1675, 2026, 3040, 3095, 3124, 3164, 3164, 3169, 3180, 3182, 3538, 3563, 3640, 3664
Zero-point energy: 525.5 kJ/mol
Entropy at 298.15 K (vibrations below 60 cm^-1 counted as 60): 450.7 J/(mol K)
Rotational constants (GHz): 2.146, 0.404, 0.353

24
NC=C=CCc1ccc(N)cc1 C10H12N2
N 1.4074 -3.9204 -1.4724
C 0.5639 -3.2183 -2.3587
C -0.1620 -2.1706 -2.0476
C -0.8280 -1.0857 -1.7392
C -0.2343 0.3029 -1.7440
C -0.2061 0.8964 -0.3582
C -1.1352 1.8494 0.0478
C -1.1255 2.3661 1.3386
C -0.1742 1.9381 2.2626
N -0.1927 2.4088 3.5806
C 0.7607 0.9795 1.8642
C 0.7390 0.4696 0.5750
H 1.1985 -3.7227 -0.5058
H 1.3878 -4.9158 -1.6313
H 0.5938 -3.5691 -3.3824
H -1.8662 -1.1616 -1.4283
H 0.7732 0.2538 -2.1563
H -0.8287 0.9454 -2.3967
H -1.8794 2.2012 -0.6557
H -1.8614 3.1041 1.6312
H 0.7028 2.3703 4.0385
H -0.6069 3.3206 3.6808
H 1.5034 0.6331 2.5716
H 1.4701 -0.2752 0.2859

### NCC=C=CCC(F)F, C6H9F2N

Frequencies (harmonic, cm-1): 38, 62, 70, 111, 130, 220, 260, 312, 367, 409, 485, 547, 577, 671, 711, 841, 881, 887, 922, 925, 1003, 1096, 1107, 1128, 1156, 1166, 1185, 1244, 1294, 1317, 1371, 1394, 1401, 1431, 1465, 1478, 1493, 1669, 2025, 3042, 3059, 3079, 3100, 3125, 3141, 3157, 3500, 3581
Zero-point energy: 380.6 kJ/mol
Entropy at 298.15 K (vibrations below 60 cm^-1 counted as 60): 420.3 J/(mol K)
Rotational constants (GHz): 4.334, 0.542, 0.532

18
NCC=C=CCC(F)F C6H9F2N
N -0.3929 -0.4674 -2.9015
C -1.3500 -1.2544 -2.1481
C -1.4692 -0.9492 -0.6701
C -0.7662 -0.0355 -0.0526
C -0.0368 0.8801 0.5348
C 1.2941 0.5919 1.1727
C 1.2430 0.7858 2.6658
F 2.4602 0.5187 3.2081
F 0.9547 2.0835 2.9583
H -0.6088 0.5171 -2.8106
H 0.5339 -0.5870 -2.5133
H -1.0955 -2.3094 -2.2633
H -2.3336 -1.1307 -2.6043
H -2.1922 -1.5275 -0.1036
H -0.4076 1.8966 0.5982
H 2.0650 1.2619 0.7889
H 1.5974 -0.4347 0.9757
H 0.5043 0.1603 3.1649

### NCC=C=CCCCO, C7H13NO

Frequencies (harmonic, cm-1): 46, 87, 92, 137, 180, 191, 241, 286, 306, 375, 433, 470, 511, 552, 584, 755, 790, 825, 869, 874, 902, 928, 1001, 1034, 1051, 1095, 1101, 1116, 1152, 1179, 1194, 1215, 1287, 1297, 1336, 1357, 1381, 1400, 1410, 1429, 1458, 1483, 1506, 1507, 1516, 1673, 2011, 3007, 3030, 3035, 3053, 3074, 3085, 3099, 3109, 3151, 3153, 3497, 3588, 3791
Zero-point energy: 510.2 kJ/mol
Entropy at 298.15 K (vibrations below 60 cm^-1 counted as 60): 418.7 J/(mol K)
Rotational constants (GHz): 2.289, 1.119, 0.833

22
NCC=C=CCCCO C7H13NO
N -2.1422 -0.0209 2.0774
C -1.3605 -1.1897 1.6786
C -1.4861 -1.4112 0.1935
C -0.4725 -1.3334 -0.6340
C 0.5499 -1.1565 -1.4338
C 0.8847 0.1901 -2.0311
C 1.7846 1.0481 -1.1350
C 1.2112 1.2662 0.2568
O -0.1119 1.7875 0.2408
H -1.6443 0.8265 1.8326
H -2.2686 -0.0106 3.0800
H -0.2998 -1.1285 1.9414
H -1.7734 -2.0585 2.1927
H -2.4774 -1.6354 -0.1844
H 1.2006 -1.9953 -1.6535
H -0.0396 0.7338 -2.2291
H 1.3710 0.0459 -2.9957
H 2.7649 0.5769 -1.0273
H 1.9365 2.0137 -1.6197
H 1.2401 0.3297 0.8200
H 1.8111 1.9971 0.7951
H -0.6782 1.1246 -0.1655

### NCC=C=CCCO, C6H11NO

Frequencies (harmonic, cm-1): 72, 112, 140, 166, 209, 261, 304, 335, 400, 448, 611, 672, 692, 713, 842, 872, 888, 896, 915, 986, 1029, 1077, 1086, 1116, 1152, 1175, 1223, 1257, 1296, 1321, 1375, 1410, 1420, 1450, 1458, 1478, 1510, 1514, 1653, 2022, 2993, 3010, 3026, 3066, 3078, 3091, 3145, 3156, 3503, 3592, 3597
Zero-point energy: 435.5 kJ/mol
Entropy at 298.15 K (vibrations below 60 cm^-1 counted as 60): 385.9 J/(mol K)
Rotational constants (GHz): 2.939, 1.480, 1.150

19
NCC=C=CCCO C6H11NO
N 1.1668 0.1064 1.7102
C 0.8918 -1.3267 1.6704
C -0.2787 -1.6196 0.7698
C -1.0182 -0.6739 0.2492
C -1.6491 0.3420 -0.2827
C -1.2019 1.0265 -1.5521
C 0.2593 0.7758 -1.8926
O 1.1456 1.3880 -0.9816
H 0.3882 0.5970 2.1323
H 1.9805 0.2926 2.2802
H 1.7725 -1.8264 1.2640
H 0.7059 -1.7640 2.6577
H -0.4881 -2.6598 0.5497
H -2.5357 0.7228 0.2124
H -1.3524 2.1012 -1.4384
H -1.8328 0.7017 -2.3847
H 0.4751 1.2069 -2.8694
H 0.4437 -0.3014 -1.9588
H 1.1276 0.9108 -0.1355